Computed positions (bohr) and forces (hartree/bohr, ±0.00018), distorted molecules. Atoms in the order of the SMILES, hydrogens last

CP(C)/C=C/C(=O)CCl

Energy above the relaxed shape: 0.0805 hartree

19
positions, forces
C -3.626 1.502 -3.143 0.0073 -0.0004 0.0007
P -3.419 1.020 0.291 -0.0405 -0.0136 0.0031
C -4.226 -2.337 0.498 -0.0204 -0.0028 -0.0029
C -0.310 0.409 0.781 0.0018 0.2168 -0.1002
C 1.347 -0.950 1.620 0.0774 -0.1367 0.0727
C 4.101 -0.861 2.008 0.0076 0.0060 -0.0028
O 5.209 -2.601 3.016 -0.0051 0.0029 -0.0019
C 5.591 1.454 1.187 -0.0010 0.0001 0.0001
Cl 5.744 1.640 -2.177 -0.0007 -0.0007 0.0006
H -2.583 0.065 -4.185 -0.0004 0.0003 -0.0002
H -2.884 3.361 -3.621 0.0005 0.0000 0.0001
H -5.606 1.447 -3.700 -0.0005 -0.0005 0.0022
H -6.200 -2.558 -0.044 -0.0008 -0.0047 0.0006
H -3.051 -3.491 -0.739 -0.0002 0.0009 -0.0002
H -4.034 -3.000 2.437 0.0004 0.0009 0.0001
H 0.933 2.616 -0.057 -0.0380 -0.0523 0.0188
H 0.482 -2.685 2.276 0.0135 -0.0162 0.0097
H 7.507 1.266 1.888 -0.0003 -0.0001 0.0000
H 4.738 3.195 1.862 -0.0006 0.0001 -0.0003

N#Cc1ccc([C@@H](N)C[N+](=O)[O-])cc1

Energy above the relaxed shape: 0.1093 hartree

23
positions, forces
N 10.110 0.330 2.822 -0.0989 -0.0015 -0.0291
C 7.890 0.322 2.223 0.0944 0.0001 0.0389
C 5.241 0.415 1.652 -0.0061 0.0045 -0.0215
C 3.353 -0.587 3.394 0.1512 -0.0017 0.0225
C 1.006 -0.448 2.795 -0.1132 -0.0135 0.0141
C 0.273 0.548 0.518 -0.0320 0.0182 -0.0620
C -2.714 0.478 -0.188 0.1064 0.0075 -0.0441
N -3.189 2.574 -1.857 -0.0511 0.0355 -0.0111
C -2.932 -2.013 -1.532 -0.0729 0.0289 -0.0322
N -5.926 -2.480 -1.757 0.0411 0.0297 -0.0109
O -6.664 -3.926 -0.213 -0.0301 -0.0314 0.0253
O -7.211 -1.225 -3.232 0.0076 -0.0067 0.0031
C 1.983 1.396 -1.420 0.0795 -0.0606 0.1884
C 4.666 1.467 -0.788 -0.1613 -0.0783 0.1251
H 4.193 -1.446 5.158 -0.0179 0.0117 -0.0209
H -0.521 -1.184 4.131 0.0229 0.0115 -0.0200
H -3.682 0.360 1.432 -0.0398 0.0016 0.0658
H -3.122 4.471 -1.019 -0.0033 -0.0571 -0.0147
H -5.049 2.290 -2.655 0.0403 0.0134 0.0164
H -2.361 -3.653 -0.619 0.0165 -0.0223 0.0181
H -2.510 -1.874 -3.486 0.0198 0.0013 -0.0153
H 1.388 2.020 -2.944 -0.0591 0.0582 -0.1445
H 5.936 2.077 -1.861 0.1063 0.0510 -0.0913